**Computed acidities of C=CN1CCC(C#N)C1 (gas phase, 298.15 K, from a machine-learned potential, ±0.5 kcal/mol)**

ion formed,atom,deprotonation enthalpy (kcal/mol)
C=CN1CC[C-](C#N)C1,C,367.6